## Bond lengths and angles of CP(C)[C@@H]1CN[C@H](C(=O)O)C[C@@H]2CCS[C@H]([C@@H](N)F)OC[C@@H]2C1, calculated (isolated molecules, atoms numbered as in the SMILES, hydrogens last)

bond	length (Å)
C1-P2	1.839
P2-C3	1.839
P2-C4	1.851
C4-C5	1.532
C5-N6	1.453
N6-C7	1.450
C7-C8	1.518
C8=O9	1.204
C8-O10	1.347
C7-C11	1.545
C11-C12	1.541
C12-C13	1.548
C13-C14	1.540
C14-S15	1.818
S15-C16	1.830
C16-C17	1.525
C17-N18	1.408
C17-F19	1.408
C16-O20	1.395
O20-C21	1.425
C21-C22	1.516
C22-C23	1.529
C23-C4	1.539
C22-C12	1.549

angle	value (degrees)
C1-P2-C3	98.3
C1-P2-C4	99.1
C3-P2-C4	100.4
P2-C4-C5	109.9
P2-C4-C23	110.1
C5-C4-C23	112.1
C4-C5-N6	111.9
C5-N6-C7	115.3
N6-C7-C8	108.2
N6-C7-C11	114.1
C8-C7-C11	109.6
C7-C8-O9	125.3
C7-C8-O10	112.4
O9-C8-O10	122.3